Bond strengths (computed, isolated molecules, 298.15 K, ±2 kJ/mol)

C=CCN(C)C(=O)CCO

bond	radicals formed	bond dissociation enthalpy (kJ/mol)
C-H	[CH]=CCN(C)C(=O)CCO + hydrogen atom ([H])	464.8
C-H	C=[C]CN(C)C(=O)CCO + hydrogen atom ([H])	456.7
O-H	C=CCN(C)C(=O)CC[O] + hydrogen atom ([H])	449.6
C-O	[CH2]CC(=O)N(C)CC=C + hydroxyl radical ([OH])	406.3
C-H	C=CCN(C)C(=O)[CH]CO + hydrogen atom ([H])	404.5
C-H	C=CCN(C)C(=O)C[CH]O + hydrogen atom ([H])	396.5
C-N	C=CC[N]C + O=[C]CCO	390.1
C-H	[CH2]N(CC=C)C(=O)CCO + hydrogen atom ([H])	387.4
C-C	vinyl radical ([CH]=C) + [CH2]N(C)C(=O)CCO	387.0
C-N	C=CC[N]C(=O)CCO + methyl radical ([CH3])	377.7
C-C	C=CCN(C)[C]=O + [CH2]CO	371.9
C-C	[CH2]C(=O)N(C)CC=C + [CH2]O	361.4
C-H	C=C[CH]N(C)C(=O)CCO + hydrogen atom ([H])	350.3
C-N	allyl radical ([CH2]C=C) + C[N]C(=O)CCO	318.0

CC(=O)CC(=O)Nc1cccc(F)c1

bond	radicals formed	bond dissociation enthalpy (kJ/mol)
C-F	CC(=O)CC(=O)Nc1c[c]ccc1 + fluorine atom ([F])	529.6
C-H	CC(=O)CC(=O)Nc1cc[c]c(F)c1 + hydrogen atom ([H])	484.5
C-H	CC(=O)CC(=O)Nc1[c]c(F)ccc1 + hydrogen atom ([H])	483.6
C-H	CC(=O)CC(=O)Nc1[c]ccc(F)c1 + hydrogen atom ([H])	478.7
C-H	CC(=O)CC(=O)Nc1c[c]cc(F)c1 + hydrogen atom ([H])	473.4
C-N	CC(=O)CC([NH])=O + Fc1c[c]ccc1	473.0
N-H	CC(=O)CC(=O)[N]c1cccc(F)c1 + hydrogen atom ([H])	418.3
C-H	[CH2]C(=O)CC(=O)Nc1cccc(F)c1 + hydrogen atom ([H])	402.3
C-H	CC(=O)[CH]C(=O)Nc1cccc(F)c1 + hydrogen atom ([H])	378.5
C-N	CC(=O)C[C]=O + [NH]c1cccc(F)c1	364.3
C-C	methyl radical ([CH3]) + O=[C]CC(=O)Nc1cccc(F)c1	363.2
C-C	[CH2]C(C)=O + O=[C]Nc1cccc(F)c1	349.7
C-C	acetyl radical (C[C]=O) + [CH2]C(=O)Nc1cccc(F)c1	339.6

Fc1cccc(Br)c1

bond	radicals formed	bond dissociation enthalpy (kJ/mol)
C-F	fluorine atom ([F]) + Brc1c[c]ccc1	526.9
C-H	Fc1[c]c(Br)ccc1 + hydrogen atom ([H])	487.8
C-H	Fc1[c]ccc(Br)c1 + hydrogen atom ([H])	484.8
C-H	Fc1cc[c]c(Br)c1 + hydrogen atom ([H])	481.2
C-H	Fc1c[c]cc(Br)c1 + hydrogen atom ([H])	473.3
C-Br	Fc1c[c]ccc1 + bromine atom ([Br])	341.4

CC(C)(C)c1ccc2cccc(C(=O)O)c2c1

bond	radicals formed	bond dissociation enthalpy (kJ/mol)
C-H	CC(C)(C)c1ccc2c[c]cc(C(=O)O)c2c1 + hydrogen atom ([H])	473.8
C-H	CC(C)(C)c1ccc2cc[c]c(C(=O)O)c2c1 + hydrogen atom ([H])	472.5
C-H	CC(C)(C)c1ccc2[c]ccc(C(=O)O)c2c1 + hydrogen atom ([H])	472.5
C-H	CC(C)(C)c1c[c]c2cccc(C(=O)O)c2c1 + hydrogen atom ([H])	472.0
C-H	CC(C)(C)c1[c]cc2cccc(C(=O)O)c2c1 + hydrogen atom ([H])	466.3
C-H	CC(C)(C)c1[c]c2c(C(=O)O)cccc2cc1 + hydrogen atom ([H])	463.2
O-H	CC(C)(C)c1ccc2cccc(C([O])=O)c2c1 + hydrogen atom ([H])	451.8
C-O	CC(C)(C)c1ccc2cccc([C]=O)c2c1 + hydroxyl radical ([OH])	448.2
C-C	CC(C)(C)c1ccc2ccc[c]c2c1 + O=[C]O	438.8
C-H	[CH2]C(C)(C)c1ccc2cccc(C(=O)O)c2c1 + hydrogen atom ([H])	426.8
C-C	tert-butyl radical (C[C](C)C) + O=C(O)c1cccc2cc[c]cc12	414.6
C-C	methyl radical ([CH3]) + C[C](C)c1ccc2cccc(C(=O)O)c2c1	313.6